**Calculated bond strengths (isolated molecules, 298.15 K, machine-learned potential, ±2 kJ/mol)**

**COc1ccc2cccc(C=O)c2c1**

| bond | radicals formed | bond dissociation enthalpy (kJ/mol) |
| --- | --- | --- |
| C-O | [CH3] + [O]c1ccc2cccc(C=O)c2c1 | 276.8 |
| C-H | COc1ccc2cccc([C]=O)c2c1 + [H] | 378.1 |
| C-H | [CH2]Oc1ccc2cccc(C=O)c2c1 + [H] | 412.2 |
| C-C | COc1ccc2ccc[c]c2c1 + [CH]=O | 417.1 |
| C-O | C[O] + O=Cc1cccc2cc[c]cc12 | 434.8 |
| C-H | COc1[c]c2c(C=O)cccc2cc1 + [H] | 470.6 |
| C-H | COc1ccc2[c]ccc(C=O)c2c1 + [H] | 472.5 |
| C-H | COc1ccc2cc[c]c(C=O)c2c1 + [H] | 473.4 |
| C-H | COc1c[c]c2cccc(C=O)c2c1 + [H] | 473.6 |
| C-H | COc1ccc2c[c]cc(C=O)c2c1 + [H] | 474.9 |
| C-H | COc1[c]cc2cccc(C=O)c2c1 + [H] | 479.8 |

**CC(C)(C)COC(=O)c1cccc(Br)c1**

| bond | radicals formed | bond dissociation enthalpy (kJ/mol) |
| --- | --- | --- |
| C-Br | CC(C)(C)COC(=O)c1c[c]ccc1 + [Br] | 342.9 |
| C-C | [CH3] + C[C](C)COC(=O)c1cccc(Br)c1 | 367.6 |
| C-C | C[C](C)C + [CH2]OC(=O)c1cccc(Br)c1 | 368.0 |
| C-O | [CH2]C(C)(C)C + [O]C(=O)c1cccc(Br)c1 | 384.3 |
| C-H | CC(C)(C)[CH]OC(=O)c1cccc(Br)c1 + [H] | 413.0 |
| C-O | CC(C)(C)C[O] + O=[C]c1cccc(Br)c1 | 421.0 |
| C-H | [CH2]C(C)(C)COC(=O)c1cccc(Br)c1 + [H] | 429.8 |
| C-C | CC(C)(C)CO[C]=O + Brc1c[c]ccc1 | 448.9 |
| C-H | CC(C)(C)COC(=O)c1c[c]cc(Br)c1 + [H] | 473.1 |
| C-H | CC(C)(C)COC(=O)c1cc[c]c(Br)c1 + [H] | 477.5 |
| C-H | CC(C)(C)COC(=O)c1[c]ccc(Br)c1 + [H] | 478.6 |
| C-H | CC(C)(C)COC(=O)c1[c]c(Br)ccc1 + [H] | 480.5 |

**CCC1c2ncc(OC)cc2NCC1SC**

| bond | radicals formed | bond dissociation enthalpy (kJ/mol) |
| --- | --- | --- |
| C-O | CCC1c2ncc([O])cc2NCC1SC + [CH3] | 264.7 |
| C-S | CCC1[CH]CNc2cc(OC)cnc21 + C[S] | 304.9 |
| C-C | [CH2]C + COc1cnc2c(c1)NCC(SC)[CH]2 | 306.0 |
| C-S | CCC1c2ncc(OC)cc2NCC1[S] + [CH3] | 308.5 |
| C-H | CC[C]1c2ncc(OC)cc2NCC1SC + [H] | 349.7 |
| N-H | CCC1c2ncc(OC)cc2[N]CC1SC + [H] | 360.8 |
| C-H | CCC1c2ncc(OC)cc2N[CH]C1SC + [H] | 368.3 |
| C-C | [CH3] + [CH2]C1c2ncc(OC)cc2NCC1SC | 375.3 |
| C-H | [CH2]SC1CNc2cc(OC)cnc2C1CC + [H] | 389.8 |
| C-H | CCC1[C](SC)CNc2cc(OC)cnc21 + [H] | 390.6 |
| C-H | [CH2]Oc1cnc2c(c1)NCC(SC)C2CC + [H] | 408.9 |
| C-H | C[CH]C1c2ncc(OC)cc2NCC1SC + [H] | 412.0 |
| C-H | [CH2]CC1c2ncc(OC)cc2NCC1SC + [H] | 420.7 |
| C-O | CCC1c2nc[c]cc2NCC1SC + C[O] | 424.0 |
| C-H | CCC1c2n[c]c(OC)cc2NCC1SC + [H] | 443.7 |
| C-H | CCC1c2ncc(OC)[c]c2NCC1SC + [H] | 472.6 |

**CC(C)C1CC(=O)N(N(C)C)C1**

| bond | radicals formed | bond dissociation enthalpy (kJ/mol) |
| --- | --- | --- |
| C-N | C[N]N1CC(C(C)C)CC1=O + [CH3] | 280.8 |
| N-N | CC(C)C1C[N]C(=O)C1 + C[N]C | 291.9 |
| C-C | C[CH]C + CN(C)N1C[CH]CC1=O | 362.0 |
| C-C | [CH3] + C[CH]C1CC(=O)N(N(C)C)C1 | 372.1 |
| C-H | CC(C)C1[CH]N(N(C)C)C(=O)C1 + [H] | 390.2 |
| C-H | [CH2]N(C)N1CC(C(C)C)CC1=O + [H] | 399.0 |
| C-H | CC(C)C1[CH]C(=O)N(N(C)C)C1 + [H] | 399.4 |
| C-H | CC(C)[C]1CC(=O)N(N(C)C)C1 + [H] | 406.6 |
| C-H | C[C](C)C1CC(=O)N(N(C)C)C1 + [H] | 409.0 |
| C-H | [CH2]C(C)C1CC(=O)N(N(C)C)C1 + [H] | 427.3 |

**CC(C)c1ccc(N(C)C)o1**

| bond | radicals formed | bond dissociation enthalpy (kJ/mol) |
| --- | --- | --- |
| C-N | C[N]c1ccc(C(C)C)o1 + [CH3] | 252.0 |
| C-C | [CH3] + C[CH]c1ccc(N(C)C)o1 | 303.6 |
| C-H | C[C](C)c1ccc(N(C)C)o1 + [H] | 341.1 |
| C-H | [CH2]N(C)c1ccc(C(C)C)o1 + [H] | 388.0 |
| C-H | [CH2]C(C)c1ccc(N(C)C)o1 + [H] | 428.0 |
| C-N | CC(C)c1cc[c]o1 + C[N]C | 434.6 |
| C-C | C[CH]C + CN(C)c1cc[c]o1 | 463.7 |
| C-H | CC(C)c1[c]cc(N(C)C)o1 + [H] | 498.6 |
| C-H | CC(C)c1c[c]c(N(C)C)o1 + [H] | 502.5 |

**C=Cc1nc(N)cs1**

| bond | radicals formed | bond dissociation enthalpy (kJ/mol) |
| --- | --- | --- |
| N-H | C=Cc1nc([NH])cs1 + [H] | 369.7 |
| C-H | C=[C]c1nc(N)cs1 + [H] | 428.9 |
| C-N | C=Cc1n[c]cs1 + [NH2] | 448.5 |
| C-H | [CH]=Cc1nc(N)cs1 + [H] | 467.1 |
| C-H | C=Cc1nc(N)[c]s1 + [H] | 475.2 |
| C-C | [CH]=C + Nc1cs[c]n1 | 491.7 |

**OCOc1cccc(C(F)(F)F)c1**

| bond | radicals formed | bond dissociation enthalpy (kJ/mol) |
| --- | --- | --- |
| C-O | [CH2]O + [O]c1cccc(C(F)(F)F)c1 | 299.3 |
| C-H | O[CH]Oc1cccc(C(F)(F)F)c1 + [H] | 410.2 |
| C-O | [OH] + [CH2]Oc1cccc(C(F)(F)F)c1 | 412.0 |
| C-O | [O]CO + FC(F)(F)c1c[c]ccc1 | 420.7 |
| O-H | [O]COc1cccc(C(F)(F)F)c1 + [H] | 444.0 |
| C-C | OCOc1c[c]ccc1 + F[C](F)F | 461.9 |
| C-H | OCOc1c[c]cc(C(F)(F)F)c1 + [H] | 473.6 |
| C-H | OCOc1[c]ccc(C(F)(F)F)c1 + [H] | 475.9 |
| C-H | OCOc1[c]c(C(F)(F)F)ccc1 + [H] | 480.3 |
| C-H | OCOc1cc[c]c(C(F)(F)F)c1 + [H] | 481.4 |
| C-F | OCOc1cccc([C](F)F)c1 + [F] | 499.2 |

**CC=CC(=O)C[N+](=O)[O-]**

| bond | radicals formed | bond dissociation enthalpy (kJ/mol) |
| --- | --- | --- |
| C-N | [CH2]C(=O)C=CC + O=[N+][O-] | 214.4 |
| C-C | CC=C[C]=O + [CH2][N+](=O)[O-] | 332.1 |
| C-H | [CH2]C=CC(=O)C[N+](=O)[O-] + [H] | 352.7 |
| C-H | CC=CC(=O)[CH][N+](=O)[O-] + [H] | 401.0 |
| C-C | [CH]=CC + O=[C]C[N+](=O)[O-] | 413.9 |
| C-C | [CH3] + [CH]=CC(=O)C[N+](=O)[O-] | 430.3 |
| C-H | C[C]=CC(=O)C[N+](=O)[O-] + [H] | 449.2 |
| C-H | CC=[C]C(=O)C[N+](=O)[O-] + [H] | 454.6 |